## Isomers of C8H16P2 (computed, isolated molecules, 298.15 K, from a machine-learned potential, ±1.9 kJ/mol)

| isomer | relative enthalpy (kJ/mol) |
| --- | --- |
| CP(C)/C=C/C=C/P(C)C | 0.0 |
| C=C(/C=C/P(C)C)P(C)C | 5.6 |